Bonds broken and formed (computed, isolated molecules, 298.15 K, bond dissociation enthalpies in kJ/mol, ±3 kJ/mol)

COC(=O)c1cc(NC(C)=O)cc(C(N)=O)c1 + F (hydrogen fluoride) → CF (fluoromethane) + COC(=O)c1cc(NC=O)cc(C(N)=O)c1
Broken: C-C in COC(=O)c1cc(NC(C)=O)cc(C(N)=O)c1 371, F-H in F (hydrogen fluoride) 570
Formed: C-F in CF (fluoromethane) 461, C-H in COC(=O)c1cc(NC=O)cc(C(N)=O)c1 395
ΔH = 941 - 856 = 85 kJ/mol